**Reaction enthalpies from bond strengths (calculated, isolated molecules, 298.15 K, bond dissociation enthalpies in kJ/mol, ±3 kJ/mol)**

COc1ccc(C(C(N)=O)c2ccccc2)cc1 + water (O) -> NC(=O)C(O)c1ccccc1 + anisole (COc1ccccc1): ΔH 40 kJ/mol
  broken: C-C in COc1ccc(C(C(N)=O)c2ccccc2)cc1 378, O-H in water (O) 496
  formed: C-O in NC(=O)C(O)c1ccccc1 358, C-H in anisole (COc1ccccc1) 476